Conformers, calculated (isolated molecules, atoms numbered as in the SMILES, hydrogens last, from a machine-learned potential, ±0.1 kcal/mol)

N[C@H]1CCC[C@@H](C(=O)CC(=O)O)[C@H]1NC(=O)c1ccoc1

conformer: shape, relative energy (kcal/mol)
- 1: H22-N1-C2-C3 -53°; C5-C6-C7-O8 31°; C6-C7-C9-C10 -130°; C7-C9-C10-O11 32°; C9-C10-O12-H34 -176°; N1 on C2 axial; C7 on C6 axial; N14 on C13 equatorial; hydrogen bond N1-H···O8 2.26 Å, 0.00
- 2: H22-N1-C2-C3 58°; C5-C6-C7-O8 -178°; C6-C7-C9-C10 -177°; C7-C9-C10-O11 -94°; C9-C10-O12-H34 -177°; N1 on C2 axial; C7 on C6 axial; N14 on C13 equatorial; hydrogen bond N14-H···O8 1.95 Å, 1.17
- 3: H22-N1-C2-C3 68°; C5-C6-C7-O8 -4°; C6-C7-C9-C10 168°; C7-C9-C10-O11 99°; C9-C10-O12-H34 177°; N1 on C2 equatorial; C7 on C6 equatorial; N14 on C13 axial, 2.00
- 4: H22-N1-C2-C3 57°; C5-C6-C7-O8 20°; C6-C7-C9-C10 167°; C7-C9-C10-O11 -92°; C9-C10-O12-H34 -176°; N1 on C2 equatorial; C7 on C6 equatorial; N14 on C13 axial, 2.28
- 5: H22-N1-C2-C3 52°; C5-C6-C7-O8 4°; C6-C7-C9-C10 170°; C7-C9-C10-O11 -93°; C9-C10-O12-H34 -177°; N1 on C2 equatorial; C7 on C6 equatorial; N14 on C13 axial, 3.30

NCCOCc1ccc(C(F)(F)F)cc1

- 1: H16-N1-C2-C3 -177°; N1-C2-C3-O4 -62°; C2-C3-O4-C5 178°; C3-O4-C5-C6 -71°; O4-C5-C6-C7 157°, 0.00
- 2: H16-N1-C2-C3 178°; N1-C2-C3-O4 -64°; C2-C3-O4-C5 176°; C3-O4-C5-C6 69°; O4-C5-C6-C7 -135°, 0.11
- 3: H16-N1-C2-C3 56°; N1-C2-C3-O4 -62°; C2-C3-O4-C5 175°; C3-O4-C5-C6 -70°; O4-C5-C6-C7 -46°, 0.40
- 4: H16-N1-C2-C3 -60°; N1-C2-C3-O4 65°; C2-C3-O4-C5 -175°; C3-O4-C5-C6 -180°; O4-C5-C6-C7 25°, 0.41
- 5: H16-N1-C2-C3 63°; N1-C2-C3-O4 63°; C2-C3-O4-C5 -175°; C3-O4-C5-C6 -176°; O4-C5-C6-C7 28°, 0.74

C[Si](C)(C)OB(COC(=O)c1nc(N)no1)OCCOB(O)O

- 1: C1-Si2-O5-B6 -50°; Si2-O5-B6-C7 169°; O5-B6-C7-O8 -136°; B6-C7-O8-C9 50°; C7-O8-C9-O10 0°; hydrogen bond O23-H···N12 1.96 Å, 0.00
- 2: C1-Si2-O5-B6 64°; Si2-O5-B6-C7 169°; O5-B6-C7-O8 -130°; B6-C7-O8-C9 64°; C7-O8-C9-O10 1°, 9.60
- 3: C1-Si2-O5-B6 7°; Si2-O5-B6-C7 179°; O5-B6-C7-O8 165°; B6-C7-O8-C9 -173°; C7-O8-C9-O10 -7°; hydrogen bond N14-H···O22 2.25 Å, 9.68
- 4: C1-Si2-O5-B6 68°; Si2-O5-B6-C7 167°; O5-B6-C7-O8 -89°; B6-C7-O8-C9 -108°; C7-O8-C9-O10 -4°, 10.01
- 5: C1-Si2-O5-B6 127°; Si2-O5-B6-C7 150°; O5-B6-C7-O8 -35°; B6-C7-O8-C9 -53°; C7-O8-C9-O10 -4°, 11.10